Calculated conformers (gas phase, atoms numbered as in the SMILES, hydrogens last, ±0.4 kJ/mol)

O=C(N[C@]12CCCS[C@H]1[C@H]1CCS[C@H]1C2)C1CCCCC1:

| conformer | shape | energy above the lowest (kJ/mol) |
| --- | --- | --- |
| 1 | O1-C2-N3-C4 -8°; C2-N3-C4-C5 -66°; O1-C2-C16-C17 65°; N3 on C4 axial; C15 on C4 equatorial; C10 on C9 axial; C2 on C16 equatorial | 0.0 |
| 2 | O1-C2-N3-C4 2°; C2-N3-C4-C5 65°; O1-C2-C16-C17 124°; N3 on C4 equatorial; C15 on C4 axial; C10 on C9 equatorial; C2 on C16 equatorial | 4.2 |
| 3 | O1-C2-N3-C4 -10°; C2-N3-C4-C5 -65°; O1-C2-C16-C17 -115°; N3 on C4 axial; C15 on C4 equatorial; C10 on C9 axial; C2 on C16 equatorial | 4.4 |
| 4 | O1-C2-N3-C4 3°; C2-N3-C4-C5 -176°; O1-C2-C16-C17 57°; N3 on C4 axial; C15 on C4 equatorial; C10 on C9 axial; C2 on C16 equatorial | 4.7 |
| 5 | O1-C2-N3-C4 -6°; C2-N3-C4-C5 -64°; O1-C2-C16-C17 -62°; N3 on C4 equatorial; C15 on C4 axial; C10 on C9 equatorial; C2 on C16 equatorial | 5.0 |

O=C(N[C@]12CCCS[C@H]1[C@H]1CCS[C@@H]1C2)C1CCCCC1:

| conformer | shape | energy above the lowest (kJ/mol) |
| --- | --- | --- |
| 1 | O1-C2-N3-C4 3°; C2-N3-C4-C5 -67°; O1-C2-C16-C17 -76°; N3 on C4 equatorial; C15 on C4 axial; C10 on C9 equatorial; C2 on C16 equatorial | 0.0 |
| 2 | O1-C2-N3-C4 2°; C2-N3-C4-C5 176°; O1-C2-C16-C17 57° | 1.4 |
| 3 | O1-C2-N3-C4 -3°; C2-N3-C4-C5 -64°; O1-C2-C16-C17 113° | 3.3 |
| 4 | O1-C2-N3-C4 -2°; C2-N3-C4-C5 177°; O1-C2-C16-C17 -169° | 4.9 |
| 5 | O1-C2-N3-C4 180°; C2-N3-C4-C5 178°; O1-C2-C16-C17 -60° | 14.6 |

O=C(N[C@]12CCCS[C@H]1[C@@H]1CCS[C@H]1C2)C1CCCCC1:

| conformer | shape | energy above the lowest (kJ/mol) |
| --- | --- | --- |
| 1 | O1-C2-N3-C4 5°; C2-N3-C4-C5 -176°; O1-C2-C16-C17 -64°; N3 on C4 axial; C15 on C4 equatorial; C10 on C9 axial; C2 on C16 equatorial | 0.0 |
| 2 | O1-C2-N3-C4 -6°; C2-N3-C4-C5 -65°; O1-C2-C16-C17 -74°; N3 on C4 axial; C15 on C4 equatorial; C10 on C9 axial; C2 on C16 equatorial | 2.7 |
| 3 | O1-C2-N3-C4 6°; C2-N3-C4-C5 -177°; O1-C2-C16-C17 -110°; N3 on C4 axial; C15 on C4 equatorial; C10 on C9 axial; C2 on C16 equatorial | 5.2 |
| 4 | O1-C2-N3-C4 -7°; C2-N3-C4-C5 -63°; O1-C2-C16-C17 -58°; N3 on C4 axial; C15 on C4 equatorial; C10 on C9 axial; C2 on C16 equatorial | 5.6 |
| 5 | O1-C2-N3-C4 -9°; C2-N3-C4-C5 -63°; O1-C2-C16-C17 -60°; N3 on C4 axial; C15 on C4 equatorial; C10 on C9 axial; C2 on C16 equatorial | 5.7 |